Calculated conformers (isolated molecules, atoms numbered as in the SMILES, hydrogens last, ±0.1 kcal/mol)

O=C(/C=C/c1ccc(Cl)cc1)CCCl

conformer: shape | energy above the lowest (kcal/mol)
- 1: O1-C2-C3-C4 179°; C3-C4-C5-C6 175°; O1-C2-C12-C13 -1°; C2-C12-C13-Cl14 -179° | 0.00
- 2: O1-C2-C3-C4 -1°; C3-C4-C5-C6 -3°; O1-C2-C12-C13 0°; C2-C12-C13-Cl14 -179° | 0.09
- 3: O1-C2-C3-C4 176°; C3-C4-C5-C6 -2°; O1-C2-C12-C13 17°; C2-C12-C13-Cl14 74° | 0.89
- 4: O1-C2-C3-C4 -169°; C3-C4-C5-C6 -175°; O1-C2-C12-C13 62°; C2-C12-C13-Cl14 70° | 0.99
- 5: O1-C2-C3-C4 -3°; C3-C4-C5-C6 174°; O1-C2-C12-C13 -61°; C2-C12-C13-Cl14 -67° | 1.14

O=C(/C=C\c1ccc(Cl)cc1)CCCl

- 1: O1-C2-C3-C4 -136°; C3-C4-C5-C6 -146°; O1-C2-C12-C13 19°; C2-C12-C13-Cl14 73° | 0.00
- 2: O1-C2-C3-C4 12°; C3-C4-C5-C6 -10°; O1-C2-C12-C13 0°; C2-C12-C13-Cl14 -180° | 0.19
- 3: O1-C2-C3-C4 -130°; C3-C4-C5-C6 -143°; O1-C2-C12-C13 27°; C2-C12-C13-Cl14 -178° | 0.32
- 4: O1-C2-C3-C4 -145°; C3-C4-C5-C6 -139°; O1-C2-C12-C13 -52°; C2-C12-C13-Cl14 -68° | 0.65
- 5: O1-C2-C3-C4 -132°; C3-C4-C5-C6 44°; O1-C2-C12-C13 -140°; C2-C12-C13-Cl14 58° | 1.26

O=C(/C=C/c1ccc(Cl)cc1)CCF

- 1: O1-C2-C3-C4 -180°; C3-C4-C5-C6 -1°; O1-C2-C12-C13 0°; C2-C12-C13-F14 -180° | 0.00
- 2: O1-C2-C3-C4 -1°; C3-C4-C5-C6 -4°; O1-C2-C12-C13 0°; C2-C12-C13-F14 -180° | 0.15
- 3: O1-C2-C3-C4 -171°; C3-C4-C5-C6 176°; O1-C2-C12-C13 81°; C2-C12-C13-F14 70° | 0.75
- 4: O1-C2-C3-C4 5°; C3-C4-C5-C6 7°; O1-C2-C12-C13 95°; C2-C12-C13-F14 67° | 0.96
- 5: O1-C2-C3-C4 -6°; C3-C4-C5-C6 -7°; O1-C2-C12-C13 -80°; C2-C12-C13-F14 -65° | 0.98

O=C(/C=C\c1ccc(Cl)cc1)CCF

- 1: O1-C2-C3-C4 -137°; C3-C4-C5-C6 -148°; O1-C2-C12-C13 29°; C2-C12-C13-F14 70° | 0.00
- 2: O1-C2-C3-C4 -11°; C3-C4-C5-C6 10°; O1-C2-C12-C13 3°; C2-C12-C13-F14 -180° | 0.52
- 3: O1-C2-C3-C4 -129°; C3-C4-C5-C6 -144°; O1-C2-C12-C13 25°; C2-C12-C13-F14 -178° | 0.79
- 4: O1-C2-C3-C4 -144°; C3-C4-C5-C6 -139°; O1-C2-C12-C13 -52°; C2-C12-C13-F14 -67° | 0.84
- 5: O1-C2-C3-C4 173°; C3-C4-C5-C6 -72°; O1-C2-C12-C13 8°; C2-C12-C13-F14 180° | 1.63

O=C(/C=C\c1ccc(Cl)cc1)C[N+](=O)[O-]

- 1: O1-C2-C3-C4 -131°; C3-C4-C5-C6 -149°; O1-C2-C12-N13 22°; C2-C12-N13-O14 -105° | 0.00
- 2: O1-C2-C3-C4 147°; C3-C4-C5-C6 133°; O1-C2-C12-N13 148°; C2-C12-N13-O14 -39° | 0.65
- 3: O1-C2-C3-C4 34°; C3-C4-C5-C6 -145°; O1-C2-C12-N13 -138°; C2-C12-N13-O14 -118° | 1.10
- 4: O1-C2-C3-C4 166°; C3-C4-C5-C6 123°; O1-C2-C12-N13 18°; C2-C12-N13-O14 -99° | 1.40

O=C(/C=C\c1ccc(Cl)cc1)C[SiH3]

- 1: O1-C2-C3-C4 -133°; C3-C4-C5-C6 36°; O1-C2-C12-Si13 -83° | 0.00
- 2: O1-C2-C3-C4 -130°; C3-C4-C5-C6 -148°; O1-C2-C12-Si13 -86° | 0.03
- 3: O1-C2-C3-C4 -8°; C3-C4-C5-C6 -173°; O1-C2-C12-Si13 98° | 0.14
- 4: O1-C2-C3-C4 138°; C3-C4-C5-C6 142°; O1-C2-C12-Si13 -38° | 0.27